Bond dissociation enthalpies, calculated (isolated molecules, 298.15 K, machine-learned potential, ±0.02 eV):

CCCC=CC(=O)CC:

bond: radicals formed; bond dissociation enthalpy (eV)
C-C: [CH2]C + [CH2]C=CC(=O)CC; 3.104
C-H: CC[CH]C=CC(=O)CC + [H]; 3.579
C-C: CCCC=C[C]=O + [CH2]C; 3.596
C-C: [CH2]C(=O)C=CCCC + [CH3]; 3.652
C-C: [CH3] + [CH2]CC=CC(=O)CC; 3.899
C-H: C[CH]C(=O)C=CCCC + [H]; 3.938
C-C: [CH]=CCCC + CC[C]=O; 4.192
C-H: C[CH]CC=CC(=O)CC + [H]; 4.291
C-C: [CH2]CC + [CH]=CC(=O)CC; 4.383
C-H: [CH2]CCC=CC(=O)CC + [H]; 4.403
C-H: [CH2]CC(=O)C=CCCC + [H]; 4.403
C-H: CCC[C]=CC(=O)CC + [H]; 4.640
C-H: CCCC=[C]C(=O)CC + [H]; 4.751

CCCC=CC(=O)CC(=O)OC:

C-C: [CH2]C + [CH2]C=CC(=O)CC(=O)OC; 3.126
C-C: CCCC=C[C]=O + [CH2]C(=O)OC; 3.374
C-H: CC[CH]C=CC(=O)CC(=O)OC + [H]; 3.571
C-C: [CH2]C(=O)C=CCCC + CO[C]=O; 3.736
C-O: CCCC=CC(=O)CC([O])=O + [CH3]; 3.814
C-C: [CH3] + [CH2]CC=CC(=O)CC(=O)OC; 3.899
C-H: CCCC=CC(=O)[CH]C(=O)OC + [H]; 4.052
C-C: [CH]=CCCC + COC(=O)C[C]=O; 4.249
C-H: C[CH]CC=CC(=O)CC(=O)OC + [H]; 4.273
C-H: [CH2]OC(=O)CC(=O)C=CCCC + [H]; 4.294
C-O: CCCC=CC(=O)C[C]=O + C[O]; 4.332
C-H: [CH2]CCC=CC(=O)CC(=O)OC + [H]; 4.394
C-C: [CH2]CC + [CH]=CC(=O)CC(=O)OC; 4.411
C-H: CCC[C]=CC(=O)CC(=O)OC + [H]; 4.641
C-H: CCCC=[C]C(=O)CC(=O)OC + [H]; 4.775

CCCC=CC(=O)CC(C)(C)C:

C-C: [CH2]C + [CH2]C=CC(=O)CC(C)(C)C; 3.089
C-C: [CH2]C(=O)C=CCCC + C[C](C)C; 3.466
C-H: CC[CH]C=CC(=O)CC(C)(C)C + [H]; 3.557
C-C: CCCC=C[C]=O + [CH2]C(C)(C)C; 3.577
C-C: CCCC=CC(=O)C[C](C)C + [CH3]; 3.731
C-C: [CH3] + [CH2]CC=CC(=O)CC(C)(C)C; 3.908
C-H: CCCC=CC(=O)[CH]C(C)(C)C + [H]; 3.974
C-C: [CH]=CCCC + CC(C)(C)C[C]=O; 4.136
C-H: C[CH]CC=CC(=O)CC(C)(C)C + [H]; 4.297
C-C: [CH2]CC + [CH]=CC(=O)CC(C)(C)C; 4.380
C-H: [CH2]CCC=CC(=O)CC(C)(C)C + [H]; 4.407
C-H: [CH2]C(C)(C)CC(=O)C=CCCC + [H]; 4.432
C-H: CCC[C]=CC(=O)CC(C)(C)C + [H]; 4.655
C-H: CCCC=[C]C(=O)CC(C)(C)C + [H]; 4.700

CCCC=CC(=O)CC(C)=O:

C-C: [CH2]C + [CH2]C=CC(=O)CC(C)=O; 3.144
C-C: CCCC=C[C]=O + [CH2]C(C)=O; 3.370
C-C: [CH2]C(=O)C=CCCC + C[C]=O; 3.378
C-H: CC[CH]C=CC(=O)CC(C)=O + [H]; 3.609
C-C: CCCC=CC(=O)C[C]=O + [CH3]; 3.729
C-C: [CH3] + [CH2]CC=CC(=O)CC(C)=O; 3.918
C-H: CCCC=CC(=O)[CH]C(C)=O + [H]; 4.005
C-H: [CH2]C(=O)CC(=O)C=CCCC + [H]; 4.172
C-C: [CH]=CCCC + CC(=O)C[C]=O; 4.283
C-H: C[CH]CC=CC(=O)CC(C)=O + [H]; 4.301
C-H: [CH2]CCC=CC(=O)CC(C)=O + [H]; 4.418
C-C: [CH2]CC + [CH]=CC(=O)CC(C)=O; 4.439
C-H: CCC[C]=CC(=O)CC(C)=O + [H]; 4.665
C-H: CCCC=[C]C(=O)CC(C)=O + [H]; 4.870

CCCC=CC(=O)CC(F)(F)F:

C-C: [CH2]C + [CH2]C=CC(=O)CC(F)(F)F; 3.100
C-H: CC[CH]C=CC(=O)CC(F)(F)F + [H]; 3.558
C-C: CCCC=C[C]=O + [CH2]C(F)(F)F; 3.593
C-C: [CH3] + [CH2]CC=CC(=O)CC(F)(F)F; 3.917
C-C: [CH2]C(=O)C=CCCC + F[C](F)F; 3.988
C-C: [CH]=CCCC + O=[C]CC(F)(F)F; 4.242
C-H: CCCC=CC(=O)[CH]C(F)(F)F + [H]; 4.264
C-H: C[CH]CC=CC(=O)CC(F)(F)F + [H]; 4.307
C-H: [CH2]CCC=CC(=O)CC(F)(F)F + [H]; 4.410
C-C: [CH2]CC + [CH]=CC(=O)CC(F)(F)F; 4.428
C-H: CCC[C]=CC(=O)CC(F)(F)F + [H]; 4.665
C-H: CCCC=[C]C(=O)CC(F)(F)F + [H]; 4.729
C-F: CCCC=CC(=O)C[C](F)F + [F]; 5.488

CCCC=CC(=O)CC1CC1:

C-C: [CH2]C + [CH2]C=CC(=O)CC1CC1; 3.099
C-C: CCCC=C[C]=O + [CH2]C1CC1; 3.455
C-H: CC[CH]C=CC(=O)CC1CC1 + [H]; 3.587
C-H: CCCC=CC(=O)[CH]C1CC1 + [H]; 3.776
C-C: [CH3] + [CH2]CC=CC(=O)CC1CC1; 3.903
C-C: [CH2]C(=O)C=CCCC + [CH]1CC1; 3.992
C-C: [CH]=CCCC + O=[C]CC1CC1; 4.178
C-H: C[CH]CC=CC(=O)CC1CC1 + [H]; 4.295
C-C: [CH2]CC + [CH]=CC(=O)CC1CC1; 4.377
C-H: [CH2]CCC=CC(=O)CC1CC1 + [H]; 4.399
C-H: CCCC=CC(=O)C[C]1CC1 + [H]; 4.604
C-H: CCC[C]=CC(=O)CC1CC1 + [H]; 4.632
C-H: CCCC=[C]C(=O)CC1CC1 + [H]; 4.709
C-H: CCCC=CC(=O)CC1[CH]C1 + [H]; 4.711